## Conformers, computed (isolated molecules, atoms numbered as in the SMILES, hydrogens last, ±0.4 kJ/mol)

### CP(C)[C@H]1C[C@H](Br)NC[C@H]1C(=O)c1nc(C=O)n(/C=N/O)c1N

{"conformer": "1", "shape": "C1-P2-C4-C5 64°; C9-C10-C11-O12 51°; C10-C11-C13-N14 1°; N14-C15-C16-O17 180°; C15-N18-C19-N20 -178°; P2 on C4 equatorial; Br7 on C6 axial; C11 on C10 axial; hydrogen bond N23-H···N20 2.10 Å; hydrogen bond N23-H···O12 2.08 Å", "energy_above_the_lowest_kj_per_mol": 0.00}
{"conformer": "2", "shape": "C1-P2-C4-C5 159°; C9-C10-C11-O12 21°; C10-C11-C13-N14 0°; N14-C15-C16-O17 -180°; C15-N18-C19-N20 -179°; hydrogen bond N23-H···N20 2.10 Å; hydrogen bond N23-H···O12 2.11 Å", "energy_above_the_lowest_kj_per_mol": 12.47}
{"conformer": "3", "shape": "C1-P2-C4-C5 160°; C9-C10-C11-O12 19°; C10-C11-C13-N14 1°; N14-C15-C16-O17 180°; C15-N18-C19-N20 180°; P2 on C4 axial; Br7 on C6 equatorial; C11 on C10 equatorial; hydrogen bond N23-H···N20 2.10 Å; hydrogen bond N23-H···O12 2.09 Å", "energy_above_the_lowest_kj_per_mol": 22.64}
{"conformer": "4", "shape": "C1-P2-C4-C5 -37°; C9-C10-C11-O12 44°; C10-C11-C13-N14 1°; N14-C15-C16-O17 180°; C15-N18-C19-N20 -178°; hydrogen bond N23-H···O12 2.09 Å; hydrogen bond N23-H···N20 2.10 Å", "energy_above_the_lowest_kj_per_mol": 31.65}

### CP(C)[C@H]1C[C@H](Br)NC[C@@H]1C(=O)c1nc(C=O)n(/C=N/O)c1N

{"conformer": "1", "shape": "C1-P2-C4-C5 63°; C9-C10-C11-O12 115°; C10-C11-C13-N14 -1°; N14-C15-C16-O17 -180°; C15-N18-C19-N20 -180°; P2 on C4 equatorial; Br7 on C6 axial; C11 on C10 equatorial; hydrogen bond N23-H···N20 2.09 Å; hydrogen bond N23-H···O12 2.07 Å", "energy_above_the_lowest_kj_per_mol": 0.00}
{"conformer": "2", "shape": "C1-P2-C4-C5 169°; C9-C10-C11-O12 115°; C10-C11-C13-N14 -2°; N14-C15-C16-O17 179°; C15-N18-C19-N20 180°; P2 on C4 equatorial; Br7 on C6 axial; C11 on C10 equatorial; hydrogen bond N23-H···O12 2.07 Å; hydrogen bond N23-H···N20 2.09 Å", "energy_above_the_lowest_kj_per_mol": 1.29}
{"conformer": "3", "shape": "C1-P2-C4-C5 167°; C9-C10-C11-O12 -104°; C10-C11-C13-N14 3°; N14-C15-C16-O17 180°; C15-N18-C19-N20 179°; hydrogen bond N23-H···N20 2.10 Å; hydrogen bond N23-H···O12 2.10 Å", "energy_above_the_lowest_kj_per_mol": 4.51}
{"conformer": "4", "shape": "C1-P2-C4-C5 -80°; C9-C10-C11-O12 12°; C10-C11-C13-N14 -3°; N14-C15-C16-O17 -179°; C15-N18-C19-N20 178°; hydrogen bond N23-H···N20 2.09 Å; hydrogen bond N23-H···O12 2.05 Å", "energy_above_the_lowest_kj_per_mol": 8.12}
{"conformer": "5", "shape": "C1-P2-C4-C5 -39°; C9-C10-C11-O12 -108°; C10-C11-C13-N14 2°; N14-C15-C16-O17 -180°; C15-N18-C19-N20 179°; hydrogen bond N23-H···N20 2.10 Å; hydrogen bond N23-H···O12 2.10 Å", "energy_above_the_lowest_kj_per_mol": 9.80}

### CP(C)[C@H]1C[C@H](Br)NC[C@@H]1C(=O)c1nc(C=O)n(/C=N\O)c1N

{"conformer": "1", "shape": "C1-P2-C4-C5 67°; C9-C10-C11-O12 -104°; C10-C11-C13-N14 5°; N14-C15-C16-O17 -180°; C15-N18-C19-N20 -139°; hydrogen bond N23-H···O12 2.09 Å; hydrogen bond N23-H···O21 2.02 Å", "energy_above_the_lowest_kj_per_mol": 0.00}
{"conformer": "2", "shape": "C1-P2-C4-C5 168°; C9-C10-C11-O12 -75°; C10-C11-C13-N14 4°; N14-C15-C16-O17 -179°; C15-N18-C19-N20 -140°; P2 on C4 equatorial; Br7 on C6 axial; C11 on C10 equatorial; hydrogen bond N23-H···O21 2.01 Å; hydrogen bond N23-H···O12 2.07 Å", "energy_above_the_lowest_kj_per_mol": 1.10}
{"conformer": "3", "shape": "C1-P2-C4-C5 65°; C9-C10-C11-O12 -118°; C10-C11-C13-N14 7°; N14-C15-C16-O17 -180°; C15-N18-C19-N20 -139°; P2 on C4 axial; Br7 on C6 equatorial; C11 on C10 axial; hydrogen bond N23-H···O12 2.07 Å; hydrogen bond N23-H···O21 2.02 Å", "energy_above_the_lowest_kj_per_mol": 2.36}
{"conformer": "4", "shape": "C1-P2-C4-C5 -87°; C9-C10-C11-O12 114°; C10-C11-C13-N14 -3°; N14-C15-C16-O17 180°; C15-N18-C19-N20 141°; P2 on C4 equatorial; Br7 on C6 axial; C11 on C10 equatorial; hydrogen bond N23-H···O12 2.04 Å; hydrogen bond N23-H···O21 2.01 Å", "energy_above_the_lowest_kj_per_mol": 5.82}